**Computed conformers of CC(C)N(C(=O)O)C(C)(C)C (gas phase, atoms numbered as in the SMILES, hydrogens last, ±0.1 kcal/mol)**

conformer	shape	ΔE (kcal/mol)
1	C1-C2-N4-C5 -65°; C2-N4-C5-O6 180°; N4-C5-O7-H19 -180°; C2-N4-C8-C9 -118°	0.00
2	C1-C2-N4-C5 -97°; C2-N4-C5-O6 -8°; N4-C5-O7-H19 179°; C2-N4-C8-C9 -100°	3.56